Computed electron affinities of radicals (isolated molecules, 298.15 K, ±0.6 kcal/mol)

{"radical": "[O]c1ccc2nc(C(=O)O)[nH]c2c1", "anion": "O=C(O)c1nc2ccc([O-])cc2[nH]1", "electron_affinity_kcal_per_mol": 65.2}
{"radical": "O=Cc1ccc2c(c1)[N]C(C1CC1)=N2", "anion": "O=Cc1ccc2nc(C3CC3)[n-]c2c1", "electron_affinity_kcal_per_mol": 80.2}
{"radical": "O=C(O)C1=Nc2ccc(O)cc2[N]1", "anion": "O=C(O)c1nc2ccc(O)cc2[n-]1", "electron_affinity_kcal_per_mol": 85.3}
{"radical": "O=Cc1ccc2c(c1)[N]C(CO)=N2", "anion": "O=Cc1ccc2nc(CO)[n-]c2c1", "electron_affinity_kcal_per_mol": 88.6}
{"radical": "O=Cc1ccc2c(c1)[N]C(Br)=N2", "anion": "O=Cc1ccc2nc(Br)[n-]c2c1", "electron_affinity_kcal_per_mol": 91.5}
{"radical": "O=C(O)C1=Nc2ccc(F)cc2[N]1", "anion": "O=C(O)c1nc2ccc(F)cc2[n-]1", "electron_affinity_kcal_per_mol": 92.9}
{"radical": "[O]C(=O)c1nc2ccc(O)cc2[nH]1", "anion": "O=C([O-])c1nc2ccc(O)cc2[nH]1", "electron_affinity_kcal_per_mol": 94.2}
{"radical": "[O]C(=O)c1nc2ccc(F)cc2[nH]1", "anion": "O=C([O-])c1nc2ccc(F)cc2[nH]1", "electron_affinity_kcal_per_mol": 97.3}
{"radical": "O=Cc1ccc2c(c1)[N]C(C(F)(F)F)=N2", "anion": "O=Cc1ccc2nc(C(F)(F)F)[n-]c2c1", "electron_affinity_kcal_per_mol": 97.7}